Calculated conformers (isolated molecules, atoms numbered as in the SMILES, hydrogens last, ±0.1 kcal/mol):

**O=C(O)C/C=C/C=C/C=C\CCl**

conformer	shape	relative energy (kcal/mol)
1	O1-C2-O3-H13 0°; O1-C2-C4-C5 12°; C2-C4-C5-C6 129°; C5-C6-C7-C8 180°; C7-C8-C9-C10 178°	0.00
2	O1-C2-O3-H13 0°; O1-C2-C4-C5 11°; C2-C4-C5-C6 130°; C5-C6-C7-C8 180°; C7-C8-C9-C10 -179°	0.05
3	O1-C2-O3-H13 1°; O1-C2-C4-C5 -122°; C2-C4-C5-C6 116°; C5-C6-C7-C8 -180°; C7-C8-C9-C10 -178°	0.38
4	O1-C2-O3-H13 -1°; O1-C2-C4-C5 -25°; C2-C4-C5-C6 -5°; C5-C6-C7-C8 -180°; C7-C8-C9-C10 180°	1.59
5	O1-C2-O3-H13 -1°; O1-C2-C4-C5 -11°; C2-C4-C5-C6 -126°; C5-C6-C7-C8 -30°; C7-C8-C9-C10 179°	2.89

**O=C(O)C/C=C/C=C\C=C/CCl**

conformer	shape	relative energy (kcal/mol)
1	O1-C2-O3-H13 0°; O1-C2-C4-C5 -12°; C2-C4-C5-C6 -130°; C5-C6-C7-C8 179°; C7-C8-C9-C10 178°	0.00
2	O1-C2-O3-H13 1°; O1-C2-C4-C5 17°; C2-C4-C5-C6 133°; C5-C6-C7-C8 -179°; C7-C8-C9-C10 180°	0.06
3	O1-C2-O3-H13 0°; O1-C2-C4-C5 -12°; C2-C4-C5-C6 -129°; C5-C6-C7-C8 -179°; C7-C8-C9-C10 -179°	0.06
4	O1-C2-O3-H13 -1°; O1-C2-C4-C5 120°; C2-C4-C5-C6 -117°; C5-C6-C7-C8 180°; C7-C8-C9-C10 178°	0.32

**O=C(O)C/C=C/C=C\C=C\CCl**

conformer	shape	relative energy (kcal/mol)
1	O1-C2-O3-H13 0°; O1-C2-C4-C5 -10°; C2-C4-C5-C6 -127°; C5-C6-C7-C8 -179°; C7-C8-C9-C10 178°	0.00
2	O1-C2-O3-H13 0°; O1-C2-C4-C5 -11°; C2-C4-C5-C6 -128°; C5-C6-C7-C8 -179°; C7-C8-C9-C10 -180°	0.03
3	O1-C2-O3-H13 -1°; O1-C2-C4-C5 116°; C2-C4-C5-C6 -115°; C5-C6-C7-C8 -180°; C7-C8-C9-C10 179°	0.26
4	O1-C2-O3-H13 0°; O1-C2-C4-C5 -12°; C2-C4-C5-C6 -130°; C5-C6-C7-C8 180°; C7-C8-C9-C10 -180°	0.54
5	O1-C2-O3-H13 -1°; O1-C2-C4-C5 122°; C2-C4-C5-C6 -117°; C5-C6-C7-C8 179°; C7-C8-C9-C10 179°	0.90

**O=C(O)C/C=C/C=C/C=C\CF**

conformer	shape	relative energy (kcal/mol)
1	O1-C2-O3-H13 -1°; O1-C2-C4-C5 -13°; C2-C4-C5-C6 -131°; C5-C6-C7-C8 -180°; C7-C8-C9-C10 -179°	0.00
2	O1-C2-O3-H13 0°; O1-C2-C4-C5 11°; C2-C4-C5-C6 128°; C5-C6-C7-C8 179°; C7-C8-C9-C10 177°	0.03
3	O1-C2-O3-H13 0°; O1-C2-C4-C5 13°; C2-C4-C5-C6 128°; C5-C6-C7-C8 179°; C7-C8-C9-C10 179°	0.87
4	O1-C2-O3-H13 1°; O1-C2-C4-C5 24°; C2-C4-C5-C6 5°; C5-C6-C7-C8 -180°; C7-C8-C9-C10 179°	1.59
5	O1-C2-O3-H13 1°; O1-C2-C4-C5 33°; C2-C4-C5-C6 2°; C5-C6-C7-C8 -180°; C7-C8-C9-C10 -180°	2.75

**O=C(O)C/C=C/C=C\C=C/CF**

conformer	shape	relative energy (kcal/mol)
1	O1-C2-O3-H13 0°; O1-C2-C4-C5 -10°; C2-C4-C5-C6 -128°; C5-C6-C7-C8 -179°; C7-C8-C9-C10 177°	0.00
2	O1-C2-O3-H13 0°; O1-C2-C4-C5 14°; C2-C4-C5-C6 130°; C5-C6-C7-C8 180°; C7-C8-C9-C10 -180°	1.13
3	O1-C2-O3-H13 -1°; O1-C2-C4-C5 -22°; C2-C4-C5-C6 -3°; C5-C6-C7-C8 -180°; C7-C8-C9-C10 -176°	1.33
4	O1-C2-O3-H13 -1°; O1-C2-C4-C5 -12°; C2-C4-C5-C6 -130°; C5-C6-C7-C8 -175°; C7-C8-C9-C10 51°	1.43
5	O1-C2-O3-H13 0°; O1-C2-C4-C5 -10°; C2-C4-C5-C6 -129°; C5-C6-C7-C8 175°; C7-C8-C9-C10 -51°	1.43

**O=C(O)C/C=C/C=C\C=C\CF**

conformer	shape	relative energy (kcal/mol)
1	O1-C2-O3-H13 0°; O1-C2-C4-C5 11°; C2-C4-C5-C6 128°; C5-C6-C7-C8 179°; C7-C8-C9-C10 179°	0.00
2	O1-C2-O3-H13 -1°; O1-C2-C4-C5 120°; C2-C4-C5-C6 -114°; C5-C6-C7-C8 180°; C7-C8-C9-C10 179°	0.25
3	O1-C2-O3-H13 -1°; O1-C2-C4-C5 -23°; C2-C4-C5-C6 -3°; C5-C6-C7-C8 -180°; C7-C8-C9-C10 -179°	1.19
4	O1-C2-O3-H13 0°; O1-C2-C4-C5 -3°; C2-C4-C5-C6 -119°; C5-C6-C7-C8 -44°; C7-C8-C9-C10 175°	1.89
5	O1-C2-O3-H13 0°; O1-C2-C4-C5 -11°; C2-C4-C5-C6 -130°; C5-C6-C7-C8 175°; C7-C8-C9-C10 -43°	2.80